Bond dissociation enthalpies of NC1CCCC(F)N1, computed (isolated molecules, 298.15 K, ±1.9 kJ/mol):

bond	radicals formed	bond dissociation enthalpy (kJ/mol)
C-F	NC1CCC[CH]N1 + [F]	462.2
C-H	NC1[CH]CCC(F)N1 + [H]	424.3
N-H	[NH]C1CCCC(F)N1 + [H]	408.0
C-H	NC1CC[CH]C(F)N1 + [H]	404.3
C-H	NC1C[CH]CC(F)N1 + [H]	399.1
N-H	NC1CCCC(F)[N]1 + [H]	396.6
C-H	NC1CCC[C](F)N1 + [H]	391.3
C-H	N[C]1CCCC(F)N1 + [H]	379.5
C-N	[NH2] + FC1CCC[CH]N1	336.8